**Isomers, calculated (gas phase, 298.15 K, machine-learned potential, ±0.3 kcal/mol)**

**C20H26O3S**

| isomer | relative enthalpy (kcal/mol) |
| --- | --- |
| CC(=O)[C@H]1CO[C@]23SCCC[C@H]2[C@@H](OCc2ccccc2)C[C@H]3C1 | 7.3 |
| CC(=O)[C@H]1CO[C@@]23SCCC[C@H]2[C@H](OCc2ccccc2)C[C@H]3C1 | 3.6 |
| CC(=O)[C@H]1CO[C@]23SCCC[C@@H]2[C@H](OCc2ccccc2)C[C@@H]3C1 | 2.5 |
| CC(=O)[C@H]1CO[C@]23SCCC[C@@H]2[C@@H](OCc2ccccc2)C[C@@H]3C1 | 0.0 |

**C5H13NO2S**

| isomer | relative enthalpy (kcal/mol) |
| --- | --- |
| CN(C)C[C@H](O)[S@@](C)=O | 29.1 |
| COC(S)(CCN)OC | 22.1 |
| C[S@](=O)C[C@H](N)CCO | 18.3 |
| C[S@](=O)[C@@H](N)CCCO | 17.5 |
| CS(=O)(=O)CCCCN | 7.0 |
| CNS(=O)(=O)CC(C)C | 3.3 |
| CC(C)CNS(C)(=O)=O | 1.1 |
| CSC[C@](N)(O)CCO | 0.0 |

**C11H17N3O3S2**

| isomer | relative enthalpy (kcal/mol) |
| --- | --- |
| CS(=O)(=O)c1ccc2c(c1)[C@H](C[C@H](O)NN)SCN2 | 0.2 |
| CS(=O)(=O)c1ccc2c(c1)[C@H](C[C@@H](O)NN)SCN2 | 0.0 |